Bond dissociation enthalpy by substituent (computed, gas phase, 298.15 K, ±0.5 kcal/mol)

substituent: molecule, product, bond dissociation enthalpy (kcal/mol)
- acetoxy: CC(=O)OCC(=O)N(C)CC1CC1, C[N]C(=O)COC(C)=O + [CH2]C1CC1, 86.8
- cyclopropyl: CN(CC1CC1)C(=O)CC1CC1, C[N]C(=O)CC1CC1 + [CH2]C1CC1, 86.8
- H: CC(=O)N(C)CC1CC1, C[N]C(C)=O + [CH2]C1CC1, 87.0
- trifluoromethyl: CN(CC1CC1)C(=O)CC(F)(F)F, C[N]C(=O)CC(F)(F)F + [CH2]C1CC1, 87.1
- isopropyl: CC(C)CC(=O)N(C)CC1CC1, C[N]C(=O)CC(C)C + [CH2]C1CC1, 87.2
- benzyl: CN(CC1CC1)C(=O)CCc1ccccc1, C[N]C(=O)CCc1ccccc1 + [CH2]C1CC1, 87.7
- phenyl: CN(CC1CC1)C(=O)Cc1ccccc1, C[N]C(=O)Cc1ccccc1 + [CH2]C1CC1, 87.8
- vinyl: C=CCC(=O)N(C)CC1CC1, C=CCC(=O)[N]C + [CH2]C1CC1, 88.0

- aminomethyl: CCc1cccc(CN)c1, CCc1[c]ccc(CN)c1 + [H], 112.8
- chloromethyl: CCc1cccc(CCl)c1, CCc1[c]ccc(CCl)c1 + [H], 112.8
- phenyl: CCc1cccc(-c2ccccc2)c1, CCc1[c]ccc(-c2ccccc2)c1 + [H], 112.8
- cyclopropyl: CCc1cccc(C2CC2)c1, CCc1[c]ccc(C2CC2)c1 + [H], 112.9
- methylsulfinyl: CCc1cccc(S(C)=O)c1, CCc1[c]ccc(S(C)=O)c1 + [H], 112.9
- nitrooxy: CCc1cccc(O[N+](=O)[O-])c1, CCc1[c]ccc(O[N+](=O)[O-])c1 + [H], 113.2
- methylsulfonyloxy: CCc1cccc(OS(C)(=O)=O)c1, CCc1[c]ccc(OS(C)(=O)=O)c1 + [H], 113.4
- hydroxy: CCc1cccc(O)c1, CCc1[c]ccc(O)c1 + [H], 113.6